## Electron affinities of radicals, computed (gas phase, 298.15 K, machine-learned potential, ±0.6 kcal/mol)

radical: anion; electron affinity (kcal/mol)
O=C(C[N+](=O)[O-])[N]c1cccc(C(=O)O)c1: O=C(C[N+](=O)[O-])[N-]c1cccc(C(=O)O)c1; 82.4
[O]C(=O)c1cccc(NC(=O)C[N+](=O)[O-])c1: O=C(C[N+](=O)[O-])Nc1cccc(C(=O)[O-])c1; 91.1
O=C(C[N+](=O)[O-])[N]c1cccc(C(F)(F)F)c1: O=C(C[N+](=O)[O-])[N-]c1cccc(C(F)(F)F)c1; 85.2